## Bond lengths and angles (computed, isolated molecules, atoms numbered as in the SMILES, hydrogens last)

### Nc1ccc([C@H](CCCO)C(=O)O)cc1

{"bond": "N1-C2", "length_angstrom": 1.397}
{"bond": "C2:C3", "length_angstrom": 1.395}
{"bond": "C3:C4", "length_angstrom": 1.389}
{"bond": "C4:C5", "length_angstrom": 1.392}
{"bond": "C5-C6", "length_angstrom": 1.516}
{"bond": "C6-C7", "length_angstrom": 1.531}
{"bond": "C7-C8", "length_angstrom": 1.524}
{"bond": "C8-C9", "length_angstrom": 1.514}
{"bond": "C9-O10", "length_angstrom": 1.424}
{"bond": "C6-C11", "length_angstrom": 1.511}
{"bond": "C11=O12", "length_angstrom": 1.204}
{"bond": "C11-O13", "length_angstrom": 1.349}
{"bond": "C5:C14", "length_angstrom": 1.396}
{"bond": "C14:C15", "length_angstrom": 1.387}
{"bond": "C15:C2", "length_angstrom": 1.397}

{"angle": "N1-C2-C3", "value_degrees": 120.7}
{"angle": "N1-C2-C15", "value_degrees": 120.6}
{"angle": "C3-C2-C15", "value_degrees": 118.6}
{"angle": "C2-C3-C4", "value_degrees": 120.4}
{"angle": "C3-C4-C5", "value_degrees": 121.3}
{"angle": "C4-C5-C6", "value_degrees": 121.1}
{"angle": "C4-C5-C14", "value_degrees": 118.1}
{"angle": "C6-C5-C14", "value_degrees": 120.9}
{"angle": "C5-C6-C7", "value_degrees": 113.0}
{"angle": "C5-C6-C11", "value_degrees": 108.2}
{"angle": "C7-C6-C11", "value_degrees": 109.9}
{"angle": "C6-C7-C8", "value_degrees": 113.6}
{"angle": "C7-C8-C9", "value_degrees": 113.9}
{"angle": "C8-C9-O10", "value_degrees": 108.2}

### Nc1ccc([C@H](Cc2ccccc2)C(=O)O)cc1

{"bond": "N1-C2", "length_angstrom": 1.397}
{"bond": "C2:C3", "length_angstrom": 1.395}
{"bond": "C3:C4", "length_angstrom": 1.388}
{"bond": "C4:C5", "length_angstrom": 1.392}
{"bond": "C5-C6", "length_angstrom": 1.514}
{"bond": "C6-C7", "length_angstrom": 1.538}
{"bond": "C7-C8", "length_angstrom": 1.503}
{"bond": "C8:C9", "length_angstrom": 1.394}
{"bond": "C9:C10", "length_angstrom": 1.391}
{"bond": "C10:C11", "length_angstrom": 1.390}
{"bond": "C11:C12", "length_angstrom": 1.391}
{"bond": "C12:C13", "length_angstrom": 1.390}
{"bond": "C6-C14", "length_angstrom": 1.509}
{"bond": "C14=O15", "length_angstrom": 1.204}
{"bond": "C14-O16", "length_angstrom": 1.348}
{"bond": "C5:C17", "length_angstrom": 1.395}
{"bond": "C17:C18", "length_angstrom": 1.388}
{"bond": "C18:C2", "length_angstrom": 1.397}
{"bond": "C13:C8", "length_angstrom": 1.395}

{"angle": "N1-C2-C3", "value_degrees": 120.7}
{"angle": "N1-C2-C18", "value_degrees": 120.6}
{"angle": "C3-C2-C18", "value_degrees": 118.6}
{"angle": "C2-C3-C4", "value_degrees": 120.4}
{"angle": "C3-C4-C5", "value_degrees": 121.2}
{"angle": "C4-C5-C6", "value_degrees": 120.5}
{"angle": "C4-C5-C17", "value_degrees": 118.3}
{"angle": "C6-C5-C17", "value_degrees": 121.1}
{"angle": "C5-C6-C7", "value_degrees": 111.9}
{"angle": "C5-C6-C14", "value_degrees": 109.3}
{"angle": "C7-C6-C14", "value_degrees": 110.3}
{"angle": "C6-C7-C8", "value_degrees": 111.1}
{"angle": "C7-C8-C9", "value_degrees": 121.0}
{"angle": "C7-C8-C13", "value_degrees": 120.3}